Calculated tautomers (gas phase, 298.15 K, ±2 kJ/mol):

tautomer A: tautomer B; ΔH (A to B) (kJ/mol); ΔG (A to B) (kJ/mol)
C=C(O)Oc1cc(CO)[nH]n1: CC(=O)Oc1cc(CO)[nH]n1; -96.6; -100.3
CC(=O)Oc1cc(CO)n[nH]1: CC(=O)Oc1cc(CO)[nH]n1; -0.7; -0.8
C=C(O)Oc1cc(CO)n[nH]1: CC(=O)Oc1cc(CO)[nH]n1; -116.8; -116.8
C=C(O)Oc1cc(CO)[nH]n1: CC(=O)Oc1cc(CO)n[nH]1; -95.9; -99.5
CC(=O)Oc1cc(CO)[nH]n1: CC(=O)Oc1cc(CO)n[nH]1; 0.7; 0.8
C=C(O)Oc1cc(CO)n[nH]1: CC(=O)Oc1cc(CO)n[nH]1; -116.1; -116.0
C=C(O)Oc1cc(N)[nH]n1: CC(=O)Oc1cc(N)[nH]n1; -94.2; -98.4
CC(=O)Oc1cc(N)n[nH]1: CC(=O)Oc1cc(N)[nH]n1; 6.5; 4.3
CC(=O)Oc1cc(=N)[nH][nH]1: CC(=O)Oc1cc(N)[nH]n1; -76.3; -79.9
C=C(O)OC1=NN=C(N)C1: CC(=O)Oc1cc(N)[nH]n1; -130.4; -135.9
CC(=O)OC1=NNC(=O)C1: CC(=O)Oc1cc(O)[nH]n1; 14.7; 16.4
C=C(O)Oc1cc(O)[nH]n1: CC(=O)Oc1cc(O)[nH]n1; -95.5; -99.0
C=C(O)OC1=NN=C(O)C1: CC(=O)Oc1cc(O)[nH]n1; -125.4; -130.7
CC(=O)Oc1cc(=O)[nH][nH]1: CC(=O)Oc1cc(O)[nH]n1; -9.0; -11.3
CC(=O)Oc1cc(=O)[nH][nH]1: CC(=O)Oc1cc(O)n[nH]1; -21.3; -22.0
C=C(O)Oc1cc(O)[nH]n1: CC(=O)Oc1cc(O)n[nH]1; -107.8; -109.7
C=C(O)OC1=NN=C(O)C1: CC(=O)Oc1cc(O)n[nH]1; -137.7; -141.5
C=C(O)OC1=NNC(=O)C1: CC(=O)Oc1cc(O)n[nH]1; -91.7; -93.3
C=C(O)Oc1cc(OC(=C)O)[nH]n1: CC(=O)Oc1cc(OC(C)=O)[nH]n1; -212.1; -216.2
C=C(O)Oc1cc(OC(C)=O)n[nH]1: CC(=O)Oc1cc(OC(C)=O)[nH]n1; -114.9; -115.8
C=C(O)Oc1cc(OC(C)=O)[nH]n1: CC(=O)Oc1cc(OC(C)=O)[nH]n1; -95.8; -99.8
CC(=O)OC1=NNC(=S)C1: CC(=O)Oc1cc(S)[nH]n1; -28.4; -29.4
C=C(O)Oc1cc(=S)[nH][nH]1: CC(=O)Oc1cc(S)[nH]n1; -156.3; -160.4
C=C(O)OC1=NN=C(S)C1: CC(=O)Oc1cc(S)[nH]n1; -147.5; -152.2
C=C(O)OC1=NNC(=S)C1: CC(=O)Oc1cc(S)[nH]n1; -121.2; -126.4
C=C(O)Oc1cc([N+](=O)[O-])[nH]n1: CC(=O)Oc1cc([N+](=O)[O-])[nH]n1; -102.0; -105.5
C=C(O)OC1=CC(=[N+]([O-])O)N=N1: CC(=O)Oc1cc([N+](=O)[O-])[nH]n1; -204.7; -209.0
C=C(O)OC1=CC([N+](=O)[O-])N=N1: CC(=O)Oc1cc([N+](=O)[O-])[nH]n1; -227.8; -227.7
CC(=O)Oc1cc([N+](=O)[O-])n[nH]1: CC(=O)Oc1cc([N+](=O)[O-])[nH]n1; -0.7; -0.9
C=C(O)C1=CC(C(=O)O)N=N1: CC(=O)c1cc(C(=O)O)[nH]n1; -182.7; -184.9
CC(=O)C1=CC(C(=O)O)N=N1: CC(=O)c1cc(C(=O)O)[nH]n1; -147.5; -147.0
CC(=O)c1cc(C(=O)O)n[nH]1: CC(=O)c1cc(C(=O)O)[nH]n1; -2.2; -2.9
CC(=O)C1=CC(=C(O)O)N=N1: CC(=O)c1cc(C(=O)O)[nH]n1; -131.1; -132.3
CC(=O)c1cc(C(=O)O)[nH]n1: CC(=O)c1cc(C(=O)O)n[nH]1; 2.2; 2.9
CC(=O)C1C=C(C(=O)O)N=N1: CC(=O)c1cc(C(=O)O)n[nH]1; -143.6; -143.0
C=C(O)C1C=C(C(=O)O)N=N1: CC(=O)c1cc(C(=O)O)n[nH]1; -190.5; -191.6
CC(O)=C1C=C(C(=O)O)N=N1: CC(=O)c1cc(C(=O)O)n[nH]1; -91.5; -93.3
CC(=O)c1cc(C(C)C)[nH]n1: CC(=O)c1cc(C(C)C)n[nH]1; -4.6; -4.1
CC(=O)C1C=C(C(C)C)N=N1: CC(=O)c1cc(C(C)C)n[nH]1; -126.6; -126.4
C=C(O)C1C=C(C(C)C)N=N1: CC(=O)c1cc(C(C)C)n[nH]1; -176.5; -178.6
C=C(O)c1cc(C(C)C)[nH]n1: CC(=O)c1cc(C(C)C)n[nH]1; -48.1; -51.1
CC(=O)C1C=C(C(F)(F)F)N=N1: CC(=O)c1cc(C(F)(F)F)n[nH]1; -137.8; -136.5
C=C(O)c1cc(C(F)(F)F)[nH]n1: CC(=O)c1cc(C(F)(F)F)n[nH]1; -52.7; -55.5
C=C(O)c1cc(C(F)(F)F)n[nH]1: CC(=O)c1cc(C(F)(F)F)n[nH]1; -51.3; -53.4
C=C(O)C1C=C(C(F)(F)F)N=N1: CC(=O)c1cc(C(F)(F)F)n[nH]1; -185.3; -186.6